Computed bond dissociation enthalpy by substituent (isolated molecules, 298.15 K, from a machine-learned potential, ±0.02 eV)

| substituent | molecule | product | bond dissociation enthalpy (eV) |
| --- | --- | --- | --- |
| carboxy | O=CCCCCCC(=O)O | [CH2]CC=O + [CH2]CCC(=O)O | 3.843 |
| methoxy | COCCCCCC=O | [CH2]CCOC + [CH2]CC=O | 3.850 |
| ethyl | CCCCCCCC=O | [CH2]CCCC + [CH2]CC=O | 3.853 |
| cyclopropyl | O=CCCCCCC1CC1 | [CH2]CC=O + [CH2]CCC1CC1 | 3.854 |
| hydroxy | O=CCCCCCO | [CH2]CC=O + [CH2]CCO | 3.864 |
| bromo | O=CCCCCCBr | [CH2]CC=O + [CH2]CCBr | 3.869 |
| formyl | O=CCCCCCC=O | [CH2]CC=O + [CH2]CCC=O | 3.871 |
| trifluoromethyl | O=CCCCCCC(F)(F)F | [CH2]CC=O + [CH2]CCC(F)(F)F | 3.871 |
| methylsulfonyl | CS(=O)(=O)CCCCCC=O | [CH2]CCS(C)(=O)=O + [CH2]CC=O | 3.884 |
| nitro | O=CCCCCC[N+](=O)[O-] | [CH2]CC=O + [CH2]CC[N+](=O)[O-] | 3.888 |
| hydroxymethyl | O=CCCCCCCO | [CH2]CC=O + [CH2]CCCO | 3.889 |
| carbamoyl | NC(=O)CCCCCC=O | [CH2]CCC(N)=O + [CH2]CC=O | 3.953 |